# Conformers, computed (isolated molecules, atoms numbered as in the SMILES, hydrogens last, machine-learned potential, ±0.4 kJ/mol)

## CNC[C@@H]1CN[C@@H](N)[C@@H](SC[N+](=O)[O-])[C@@H]1NC(C)=O

{"conformer": "1", "shape": "C1-N2-C3-C4 177°; N2-C3-C4-C5 -73°; N6-C7-N8-H31 70°; C7-C9-S10-C11 -105°; C9-S10-C11-N12 -85°; C3 on C4 axial; N8 on C7 axial; S10 on C9 equatorial; N16 on C15 equatorial; hydrogen bond N16-H···O13 2.09 Å", "delta_e_kj_per_mol": 0.00}
{"conformer": "2", "shape": "C1-N2-C3-C4 178°; N2-C3-C4-C5 -67°; N6-C7-N8-H31 75°; C7-C9-S10-C11 -149°; C9-S10-C11-N12 87°; C3 on C4 equatorial; N8 on C7 equatorial; S10 on C9 axial; N16 on C15 axial", "delta_e_kj_per_mol": 1.15}
{"conformer": "3", "shape": "C1-N2-C3-C4 107°; N2-C3-C4-C5 -58°; N6-C7-N8-H31 74°; C7-C9-S10-C11 -168°; C9-S10-C11-N12 -105°; C3 on C4 equatorial; N8 on C7 equatorial; S10 on C9 axial; N16 on C15 axial", "delta_e_kj_per_mol": 7.86}
{"conformer": "4", "shape": "C1-N2-C3-C4 -83°; N2-C3-C4-C5 -77°; N6-C7-N8-H31 -69°; C7-C9-S10-C11 -62°; C9-S10-C11-N12 -72°; C3 on C4 axial; N8 on C7 axial; S10 on C9 equatorial; N16 on C15 equatorial", "delta_e_kj_per_mol": 8.46}
{"conformer": "5", "shape": "C1-N2-C3-C4 176°; N2-C3-C4-C5 80°; N6-C7-N8-H31 -63°; C7-C9-S10-C11 -59°; C9-S10-C11-N12 -67°; C3 on C4 axial; N8 on C7 axial; S10 on C9 equatorial; N16 on C15 equatorial", "delta_e_kj_per_mol": 9.98}

## CNC[C@@H]1CN[C@@H](N)[C@@H](SC[N+](=O)[O-])[C@H]1NC(C)=O

{"conformer": "1", "shape": "C1-N2-C3-C4 -169°; N2-C3-C4-C5 65°; N6-C7-N8-H31 -163°; C7-C9-S10-C11 65°; C9-S10-C11-N12 96°; C3 on C4 equatorial; N8 on C7 equatorial; S10 on C9 axial; N16 on C15 equatorial; hydrogen bond N2-H···O19 2.10 Å; hydrogen bond N16-H···O13 2.14 Å", "delta_e_kj_per_mol": 0.00}
{"conformer": "2", "shape": "C1-N2-C3-C4 178°; N2-C3-C4-C5 -65°; N6-C7-N8-H31 58°; C7-C9-S10-C11 66°; C9-S10-C11-N12 94°; C3 on C4 equatorial; N8 on C7 equatorial; S10 on C9 axial; N16 on C15 equatorial; hydrogen bond N16-H···O14 2.13 Å", "delta_e_kj_per_mol": 10.83}
{"conformer": "3", "shape": "C1-N2-C3-C4 172°; N2-C3-C4-C5 170°; N6-C7-N8-H31 -59°; C7-C9-S10-C11 -76°; C9-S10-C11-N12 99°; C3 on C4 axial; N8 on C7 axial; S10 on C9 equatorial; N16 on C15 axial; hydrogen bond N16-H···N8 2.13 Å", "delta_e_kj_per_mol": 13.34}
{"conformer": "4", "shape": "C1-N2-C3-C4 -83°; N2-C3-C4-C5 -70°; N6-C7-N8-H31 -59°; C7-C9-S10-C11 -77°; C9-S10-C11-N12 -76°; C3 on C4 axial; N8 on C7 axial; S10 on C9 equatorial; N16 on C15 axial; hydrogen bond N16-H···N8 2.12 Å", "delta_e_kj_per_mol": 18.58}
{"conformer": "5", "shape": "C1-N2-C3-C4 176°; N2-C3-C4-C5 -72°; N6-C7-N8-H31 -69°; C7-C9-S10-C11 -38°; C9-S10-C11-N12 -74°; C3 on C4 axial; N8 on C7 axial; S10 on C9 equatorial; N16 on C15 axial", "delta_e_kj_per_mol": 30.00}

## CNC[C@@H]1CN[C@H](N)[C@@H](SC[N+](=O)[O-])[C@@H]1NC(C)=O

{"conformer": "1", "shape": "C1-N2-C3-C4 -177°; N2-C3-C4-C5 80°; N6-C7-N8-H31 -40°; C7-C9-S10-C11 92°; C9-S10-C11-N12 -72°; C3 on C4 axial; N8 on C7 equatorial; S10 on C9 equatorial; N16 on C15 equatorial", "delta_e_kj_per_mol": 0.00}
{"conformer": "2", "shape": "C1-N2-C3-C4 172°; N2-C3-C4-C5 50°; N6-C7-N8-H31 62°; C7-C9-S10-C11 -149°; C9-S10-C11-N12 84°; C3 on C4 equatorial; N8 on C7 axial; S10 on C9 axial; N16 on C15 axial; hydrogen bond N16-H···N2 2.08 Å", "delta_e_kj_per_mol": 4.54}
{"conformer": "3", "shape": "C1-N2-C3-C4 178°; N2-C3-C4-C5 -67°; N6-C7-N8-H31 53°; C7-C9-S10-C11 -155°; C9-S10-C11-N12 85°; C3 on C4 equatorial; N8 on C7 axial; S10 on C9 axial; N16 on C15 axial", "delta_e_kj_per_mol": 5.17}
{"conformer": "4", "shape": "C1-N2-C3-C4 160°; N2-C3-C4-C5 54°; N6-C7-N8-H31 48°; C7-C9-S10-C11 -99°; C9-S10-C11-N12 -81°; C3 on C4 axial; N8 on C7 equatorial; S10 on C9 equatorial; N16 on C15 equatorial; hydrogen bond N16-H···O14 2.11 Å", "delta_e_kj_per_mol": 5.90}
{"conformer": "5", "shape": "C1-N2-C3-C4 -176°; N2-C3-C4-C5 179°; N6-C7-N8-H31 179°; C7-C9-S10-C11 -148°; C9-S10-C11-N12 71°; C3 on C4 axial; N8 on C7 equatorial; S10 on C9 equatorial; N16 on C15 equatorial; hydrogen bond N16-H···N2 2.09 Å", "delta_e_kj_per_mol": 8.25}

## C=C[C@@H](N/C=C\C#CC)c1ccco1

{"conformer": "1", "shape": "C1-C2-C3-N4 2°; C2-C3-N4-C5 -79°; C3-N4-C5-C6 149°; C2-C3-C10-C11 -136°", "delta_e_kj_per_mol": 0.00}
{"conformer": "2", "shape": "C1-C2-C3-N4 124°; C2-C3-N4-C5 -67°; C3-N4-C5-C6 -153°; C2-C3-C10-C11 8°", "delta_e_kj_per_mol": 1.97}
{"conformer": "3", "shape": "C1-C2-C3-N4 124°; C2-C3-N4-C5 -172°; C3-N4-C5-C6 151°; C2-C3-C10-C11 -95°", "delta_e_kj_per_mol": 2.02}
{"conformer": "4", "shape": "C1-C2-C3-N4 9°; C2-C3-N4-C5 -164°; C3-N4-C5-C6 -149°; C2-C3-C10-C11 122°", "delta_e_kj_per_mol": 2.05}
{"conformer": "5", "shape": "C1-C2-C3-N4 118°; C2-C3-N4-C5 177°; C3-N4-C5-C6 152°; C2-C3-C10-C11 120°", "delta_e_kj_per_mol": 3.40}

## C=C[C@@H]1CCC[C@@H]1F

{"conformer": "1", "shape": "C1-C2-C3-C4 -118°", "delta_e_kj_per_mol": 0.00}
{"conformer": "2", "shape": "C1-C2-C3-C4 -9°", "delta_e_kj_per_mol": 4.43}
{"conformer": "3", "shape": "C1-C2-C3-C4 122°", "delta_e_kj_per_mol": 7.39}
{"conformer": "4", "shape": "C1-C2-C3-C4 118°", "delta_e_kj_per_mol": 16.33}

## C=C[C@@H]1CCC[C@H]1F

{"conformer": "1", "shape": "C1-C2-C3-C4 -127°", "delta_e_kj_per_mol": 0.00}
{"conformer": "2", "shape": "C1-C2-C3-C4 -6°", "delta_e_kj_per_mol": 0.28}
{"conformer": "3", "shape": "C1-C2-C3-C4 123°", "delta_e_kj_per_mol": 2.54}